Calculated positions (Å) and forces (eV/Å, ±0.009), a distorted molecule. Atoms in the order of the SMILES, hydrogens last

CC(=O)[C@H]1CC[C@H]1CCl

Energy above the relaxed shape: 0.832 eV

atom x y z Fx Fy Fz
C1 0.016 2.037 -1.581 -0.487 1.670 -1.344
C2 -0.534 0.949 -0.765 -1.233 -1.236 -0.550
O3 -1.542 0.316 -1.159 2.019 1.018 1.382
C4 0.260 0.627 0.491 -3.799 -3.068 -0.439
C5 -0.744 0.299 1.702 -0.793 0.665 -2.166
C6 -0.648 -1.218 1.407 -0.636 0.896 1.606
C7 0.512 -0.899 0.588 4.944 -1.730 -0.791
C8 0.773 -1.783 -0.647 -1.632 2.469 -1.581
Cl9 2.064 -0.974 -1.686 -0.401 -0.562 0.538
H10 -0.619 2.222 -2.466 0.169 -0.233 0.444
H11 0.046 2.998 -1.032 0.217 -0.532 -0.009
H12 1.007 1.809 -1.965 0.207 -0.079 0.322
H13 1.058 1.244 0.656 1.870 1.515 0.315
H14 -1.703 0.777 1.475 0.060 -0.289 0.541
H15 -0.323 0.644 2.586 0.534 0.354 1.753
H16 -1.454 -1.498 0.790 -1.174 -0.554 -0.454
H17 -0.487 -1.889 2.250 -0.199 0.029 -0.153
H18 1.458 -1.036 1.192 -0.878 0.416 -0.292
H19 -0.157 -1.683 -1.268 0.888 -0.396 0.308
H20 1.020 -2.819 -0.550 0.328 -0.352 0.573

Bond to hydrogen, length, relaxed length, force on H away from its neighbour:
C1–H10 1.105 1.086 -0.492
C1–H11 1.107 1.091 -0.460
C1–H12 1.087 1.091 0.092
C4–H13 1.022 1.088 2.425
C5–H14 1.095 1.086 -0.291
C5–H15 1.038 1.088 1.827
C6–H16 1.053 1.088 1.312
C6–H17 1.089 1.087 -0.166
C7–H18 1.131 1.089 -0.941
C8–H19 1.123 1.085 -0.941
C8–H20 1.069 1.087 0.469